# Deprotonation enthalpies, computed (isolated molecules, 298.15 K, from a machine-learned potential, ±0.02 eV)

## C1CC2OCSCC2N1

ion formed: atom, deprotonation enthalpy (eV)
- C1CC2OCSCC2[N-]1: N, 16.647

## C1CC2SCC2N1

- C1CC2SCC2[N-]1: N, 16.469

## C1CC2SCCC2N1

- C1CC2SCCC2[N-]1: N, 16.535